Tautomers, calculated (isolated molecules, 298.15 K, ±0.02 eV)

tautomer A,tautomer B,ΔH (A to B) (eV),ΔG (A to B) (eV)
C=C(O)NCCCCCCC,CCCCCCCNC(C)=O,-1.090,-1.133
CCCCCCCN=C(C)O,CCCCCCCNC(C)=O,-0.629,-0.677
C=C(O)OCCCCCCC,CCCCCCCOC(C)=O,-1.128,-1.148
CN(C)CCCCC=C(O)O,CN(C)CCCCCC(=O)O,-0.881,-0.870
CN(C)CCCCC=C(N)O,CN(C)CCCCCC(N)=O,-0.864,-0.867
CN(C)CCCCCC(=N)O,CN(C)CCCCCC(N)=O,-0.615,-0.551
CN(C)CCCCC=CO,CN(C)CCCCCC=O,-0.312,-0.366
CN(C)CCCCC=[N+]([O-])O,CN(C)CCCCC[N+](=O)[O-],-0.489,-0.493